**Isomers (calculated, gas phase, 298.15 K, ±0.2 kcal/mol)**

C8H17NOS:

isomer: relative enthalpy (kcal/mol)
C[S@@](=O)[C@@H](CN)CC1CCC1: 1.2
C[S@@](=O)[C@H](CN)CC1CCC1: 0.0

C13H15F:

Fc1ccc(C/C=C/C2CCC2)cc1: 0.0
Fc1ccc(C/C=C\C2CCC2)cc1: 1.2